Enthalpies of isomers, calculated (gas phase, 298.15 K)

C10H18O (±0.2 kcal/mol):

isomer	relative enthalpy (kcal/mol)
C=C[C@@H](C)OC/C=C\C(C)C	0.8
C=C[C@@H](C)OC/C=C/C(C)C	0.0

C9H8BrNO (±0.2 kcal/mol):

isomer	relative enthalpy (kcal/mol)
O=C1N[C@@H](c2ccccc2)[C@H]1Br	0.9
O=C1N[C@@H](c2ccccc2)[C@@H]1Br	0.0

C5H7ClF2 (±0.4 kcal/mol):

isomer	relative enthalpy (kcal/mol)
FC(F)[C@@H]1C[C@H]1CCl	15.4
C=CC[C@@H](Cl)C(F)F	11.6
FC(F)/C=C/CCCl	11.3
C/C(=C\C(F)F)CCl	10.1
F[C@@H]1CC(Cl)C[C@H]1F	0.0

C9H16O2 (±0.2 kcal/mol):

isomer	relative enthalpy (kcal/mol)
CC(=O)O/C=C(/C)C(C)(C)C	2.3
CC(=O)O/C=C(\C)C(C)(C)C	0.0

C4H7BO4 (±0.4 kcal/mol):

isomer	relative enthalpy (kcal/mol)
O=CCCC(=O)B(O)O	13.7
CCC(=O)C(=O)B(O)O	11.8
O=CC[C@@H](C=O)B(O)O	10.6
CC(=O)CC(=O)B(O)O	6.7
C=COC(=O)CB(O)O	3.6
CC(=O)/C=C(\O)B(O)O	0.0

C7H5F3OS (±0.5 kcal/mol):

isomer	relative enthalpy (kcal/mol)
FC(F)(F)C(=S)Cc1ccco1	30.2
FC(F)(F)O/C=C\c1cccs1	13.6
O=C(Cc1cccs1)C(F)(F)F	10.9
CC(=O)c1ccc(C(F)(F)F)s1	0.0

C17H25N3OSSi (±0.3 kcal/mol):

isomer	relative enthalpy (kcal/mol)
C[Si](C)(C)N(c1ccc(C#N)s1)[C@@H]1CC[C@@H]2CCC[C@]21/C=N\O	13.9
C[Si](C)(C)N(c1ccc(C#N)s1)[C@@H]1CC[C@H]2CCC[C@@]21/C=N/O	10.8
C[Si](C)(C)N(c1ccc(C#N)s1)[C@@H]1CC[C@@H]2CCC[C@@]21/C=N/O	0.5
C[Si](C)(C)N(c1ccc(C#N)s1)[C@@H]1CC[C@H]2CCC[C@]21/C=N/O	0.0

C6H14OSi (±0.4 kcal/mol):

isomer	relative enthalpy (kcal/mol)
OCC[C@@H]1CC[C@H]1[SiH3]	39.8
C=CC[C@@H](CO)C[SiH3]	36.3
CCO[SiH2]C1CCC1	11.2
CO/C=C/[Si](C)(C)C	9.3
C[SiH2]OCC1CCC1	6.3
C/C(=C\O)[Si](C)(C)C	0.0